# Bonds broken and formed, computed (isolated molecules, 298.15 K, bond dissociation enthalpies in kJ/mol, from a machine-learned potential, ±2 kJ/mol)

N#Cn1nnc(Br)n1 + O → N#Cn1nnc(O)n1 + Br
Broken: C-Br in N#Cn1nnc(Br)n1 360.2, O-H in O 496.4
Formed: C-O in N#Cn1nnc(O)n1 514.8, Br-H in Br 364.7
ΔH = 856.6 - 879.5 = -22.9 kJ/mol